# Proton affinities, calculated (gas phase, 298.15 K, ±2 kJ/mol)

## Cc1ncc(F)cc1N

{"ion_formed": "Cc1[nH+]cc(F)cc1N", "atom": "N", "proton_affinity_kj_per_mol": 943}
{"ion_formed": "Cc1ncc(F)cc1[NH3+]", "atom": "N", "proton_affinity_kj_per_mol": 842}

## Cc1nccc(NO)n1

{"ion_formed": "Cc1nc(NO)cc[nH+]1", "atom": "N", "proton_affinity_kj_per_mol": 957}
{"ion_formed": "Cc1nccc(NO)[nH+]1", "atom": "N", "proton_affinity_kj_per_mol": 929}
{"ion_formed": "Cc1nccc([NH2+]O)n1", "atom": "N", "proton_affinity_kj_per_mol": 838}

## Cc1nccn1C(C)C

{"ion_formed": "Cc1[nH+]ccn1C(C)C", "atom": "N", "proton_affinity_kj_per_mol": 996}